**Reaction enthalpies from bond strengths, computed (isolated molecules, 298.15 K, bond dissociation enthalpies in kcal/mol, machine-learned potential, ±0.5 kcal/mol)**

OCc1ncns1 + chloromethane, CCl → COCc1ncns1 + hydrogen chloride, Cl: ΔH 1.7 kcal/mol
  broken: O-H in OCc1ncns1 105.8, C-Cl in chloromethane, CCl 83.6
  formed: O-C in COCc1ncns1 84.7, H-Cl in hydrogen chloride, Cl 103.0

Fc1c[nH]nn1 + hydrogen sulfide, S → Fc1nn[nH]c1S + hydrogen, [H][H]: ΔH 13.2 kcal/mol
  broken: C-H in Fc1c[nH]nn1 123.0, S-H in hydrogen sulfide, S 90.9
  formed: C-S in Fc1nn[nH]c1S 96.6, H-H in hydrogen, [H][H] 104.1